# Vibrations, calculated (isolated molecules, harmonic)

## COc1ccc2nonc2c1, C7H6N2O2

Vibrational wavenumbers, cm⁻¹: 96, 157, 221, 242, 260, 375, 385, 444, 460, 527, 605, 618, 638, 756, 764, 827, 831, 839, 896, 920, 968, 985, 1039, 1064, 1152, 1184, 1209, 1258, 1283, 1354, 1400, 1452, 1478, 1506, 1515, 1532, 1582, 1588, 1686, 3030, 3102, 3170, 3206, 3227, 3242
Zero-point energy: 329 kJ/mol
Entropy at 298.15 K (vibrations below 60 cm^-1 counted as 60): 375.6 J/(mol K)
Rotational constants (GHz): 2.907, 0.778, 0.616

## COc1ccc2ocnc2c1, C8H7NO2

Vibrational wavenumbers, cm⁻¹: 87, 157, 222, 238, 263, 375, 379, 437, 467, 529, 610, 612, 654, 764, 766, 821, 824, 856, 880, 934, 954, 957, 1069, 1118, 1127, 1170, 1183, 1204, 1231, 1288, 1318, 1328, 1378, 1472, 1480, 1506, 1519, 1525, 1559, 1658, 1665, 3021, 3089, 3161, 3206, 3223, 3234, 3277
Zero-point energy: 364 kJ/mol
Entropy at 298.15 K (vibrations below 60 cm^-1 counted as 60): 376.6 J/(mol K)
Rotational constants (GHz): 2.916, 0.781, 0.619

## COc1ccc2onc(C#CBr)c2c1S(N)(=O)=O, C10H7BrN2O4S

Vibrational wavenumbers, cm⁻¹: 20, 34, 66, 86, 123, 134, 159, 164, 181, 213, 226, 253, 284, 290, 301, 309, 360, 374, 408, 451, 469, 471, 487, 522, 561, 577, 612, 629, 640, 694, 704, 760, 791, 821, 841, 884, 919, 968, 977, 994, 1062, 1108, 1130, 1149, 1183, 1210, 1216, 1272, 1294, 1342, 1371, 1426, 1445, 1475, 1491, 1500, 1512, 1515, 1592, 1630, 1644, 2281, 3042, 3128, 3166, 3201, 3225, 3517, 3640
Zero-point energy: 434 kJ/mol
Entropy at 298.15 K (vibrations below 60 cm^-1 counted as 60): 548.1 J/(mol K)
Rotational constants (GHz): 0.508, 0.179, 0.138

## COc1cccc(C#N)c1C, C9H9NO

Vibrational wavenumbers, cm⁻¹: 74, 119, 134, 142, 180, 243, 249, 298, 339, 414, 422, 476, 518, 527, 611, 625, 679, 723, 796, 822, 891, 899, 982, 1049, 1062, 1103, 1132, 1183, 1194, 1212, 1229, 1258, 1303, 1351, 1426, 1474, 1485, 1489, 1508, 1509, 1514, 1520, 1633, 1646, 2278, 3026, 3050, 3097, 3114, 3149, 3163, 3199, 3217, 3226
Zero-point energy: 418 kJ/mol
Entropy at 298.15 K (vibrations below 60 cm^-1 counted as 60): 413.8 J/(mol K)
Rotational constants (GHz): 2.144, 0.824, 0.599

## COc1cccc(C(=O)C2(NC(C)=O)CC2)c1, C13H15NO3

Vibrational wavenumbers, cm⁻¹: 23, 33, 51, 71, 100, 110, 126, 138, 184, 216, 232, 246, 280, 289, 304, 364, 380, 404, 434, 454, 489, 513, 558, 562, 603, 636, 669, 705, 718, 759, 790, 813, 833, 894, 910, 917, 930, 959, 991, 993, 1011, 1024, 1033, 1058, 1060, 1071, 1077, 1097, 1107, 1176, 1177, 1208, 1212, 1226, 1281, 1297, 1316, 1341, 1354, 1367, 1406, 1460, 1461, 1478, 1490, 1496, 1501, 1509, 1516, 1532, 1551, 1637, 1648, 1730, 1746, 3030, 3054, 3104, 3132, 3156, 3158, 3161, 3162, 3189, 3205, 3209, 3212, 3257, 3268, 3634
Zero-point energy: 683 kJ/mol
Entropy at 298.15 K (vibrations below 60 cm^-1 counted as 60): 540.0 J/(mol K)
Rotational constants (GHz): 0.609, 0.420, 0.298